# Isomers of C9H11NO, computed (isolated molecules, 298.15 K, from a machine-learned potential, ±2 kJ/mol)

isomer	enthalpy above the lowest of these (kJ/mol)
C=CC[C@H]1CC[C@H](C#N)C1=O	19
C=C[C@H]1C[C@H](C#N)CCC1=O	0
C=C[C@H]1CCC(=O)[C@H](C#N)C1	6
O=c1ccn(C2CCC2)cc1	44
C=C[C@H]1CC[C@H](CC#N)C1=O	6
C=CC[C@H]1NC(=O)[C@H]1C#CC	170